# Reaction enthalpies from bond strengths (calculated, isolated molecules, 298.15 K, bond dissociation enthalpies in kJ/mol, ±1.9 kJ/mol)

OCC(Br)Br + [H][H] (hydrogen) -> OCCBr + Br (hydrogen bromide); broken C-Br in OCC(Br)Br 282, H-H in [H][H] (hydrogen) 435; formed C-H in OCCBr 420, Br-H in Br (hydrogen bromide) 365; ΔH 717 - 785 = -68 kJ/mol

OCCC(Br)CF + Br (hydrogen bromide) -> OCCBr + FCCBr; broken C-C in OCCC(Br)CF 381, Br-H in Br (hydrogen bromide) 365; formed C-Br in OCCBr 303, C-H in FCCBr 414; ΔH 746 - 717 = 29 kJ/mol

C#CC(C#N)CCN + OO (hydrogen peroxide) -> N#CO + C#CC(O)CCN; broken C-C in C#CC(C#N)CCN 444, O-O in OO (hydrogen peroxide) 210; formed C-O in N#CO 492, C-O in C#CC(O)CCN 357; ΔH 654 - 849 = -195 kJ/mol